Dissociation curves, calculated (isolated molecules, molecules kept rigid in the shapes that they have in contact, zero with the same shapes far apart, ±0.4 kJ/mol)

**C=C=CCC=O and C, C···C**

distance (Å),interaction energy (kJ/mol)
3.15,-4
3.35,-7
3.55,-7
3.75,-7
3.95,-6
4.25,-5
4.55,-4
5.05,-2
5.55,-1
6.55,-1
7.55,0
9.55,0

**C=O and NC(N)=O, O···H**

distance (Å),interaction energy (kJ/mol)
1.60,-12
1.80,-30
2.00,-34
2.20,-32
2.40,-28
2.70,-21
3.00,-16
3.50,-10
4.00,-6
5.00,-3
6.00,-2
8.00,-1

**CSCN=C=N and CC(C)=O, C···C**

distance (Å),interaction energy (kJ/mol)
2.98,-16
3.18,-27
3.38,-29
3.58,-28
3.78,-25
4.08,-20
4.38,-16
4.88,-10
5.38,-7
6.38,-3
7.38,-2
9.38,-1

**COC/C=C/Cl and FC(F)F, O···C**

distance (Å),interaction energy (kJ/mol)
2.75,-7
2.95,-16
3.15,-18
3.35,-17
3.55,-15
3.85,-12
4.15,-9
4.65,-6
5.15,-4
6.15,-2
7.15,-1
9.15,-1

**CC=O and CSSC, C···S**

distance (Å),interaction energy (kJ/mol)
3.01,-9
3.21,-17
3.41,-19
3.61,-18
3.81,-15
4.11,-12
4.41,-9
4.91,-6
5.41,-4
6.41,-2
7.41,-1
9.41,0

**ClC1=NCCO1 and N, C···N**

distance (Å),interaction energy (kJ/mol)
2.83,-11
3.03,-18
3.23,-20
3.43,-19
3.63,-17
3.93,-14
4.23,-11
4.73,-7
5.23,-5
6.23,-2
7.23,-1
9.23,-1